Calculated positions (Å), relaxed molecules. Atoms in the order of the SMILES, hydrogens last

atom,x (Å),y (Å),z (Å)
O1,0.72,0.24,-2.04
C2,-0.46,0.23,-1.25
C3,-0.17,-0.04,0.19
C4,-0.59,0.53,1.37
N5,-0.01,-0.14,2.41
N6,0.75,-1.08,1.93
N7,0.65,-1.03,0.59
H8,1.27,0.97,-1.75
H9,-1.09,-0.55,-1.67
H10,-1.01,1.17,-1.33
H11,-1.25,1.35,1.53
H12,1.19,-1.66,0.03

Bonds of each atom but hydrogen, with their lengths:
O1: C2 1.42, H8 0.96
C2: O1 1.42, C3 1.49, H9 1.09, H10 1.09
C3: C2 1.49, C4 1.38, N7 1.35
C4: C3 1.38, N5 1.37, H11 1.06
N5: C4 1.37, N6 1.30
N6: N5 1.30, N7 1.34
N7: C3 1.35, N6 1.34, H12 1.00

Aromatic bonds: C3:C4, C3:N7, C4:N5, N5:N6, N6:N7

SMILES: OCc1cnn[nH]1


atom,x (Å),y (Å),z (Å)
C1,-2.57,2.79,0.59
C2,-1.37,2.06,0.97
C3,-0.37,1.45,1.27
C4,0.82,0.71,1.64
N5,2.06,1.12,0.97
C6,2.31,-0.08,0.38
O7,3.19,-0.46,-0.35
C8,1.04,-0.70,0.99
C9,0.02,-1.20,-0.01
C10,-0.21,-0.46,-1.34
C11,-0.34,-1.83,-2.03
C12,0.40,-2.46,-0.83
H13,-3.36,2.65,1.33
H14,-2.36,3.85,0.50
H15,-2.95,2.44,-0.37
H16,0.92,0.69,2.73
H17,2.54,2.01,0.94
H18,1.27,-1.47,1.73
H19,-0.94,-1.36,0.50
H20,-1.06,0.23,-1.39
H21,0.69,0.06,-1.67
H22,0.10,-1.95,-3.01
H23,-1.38,-2.16,-2.07
H24,1.48,-2.48,-1.01
H25,0.07,-3.42,-0.46

Bonds of each atom but hydrogen, with their lengths:
C1: C2 1.46, H13 1.09, H14 1.08, H15 1.09
C2: C1 1.46, C3 1.21
C3: C2 1.21, C4 1.45
C4: C3 1.45, N5 1.47, C8 1.57, H16 1.09
N5: C4 1.47, C6 1.36, H17 1.01
C6: N5 1.36, O7 1.20, C8 1.54
O7: C6 1.20
C8: C4 1.57, C6 1.54, C9 1.51, H18 1.09
C9: C8 1.51, C10 1.54, C12 1.55, H19 1.10
C10: C9 1.54, C11 1.54, H20 1.10, H21 1.09
C11: C10 1.54, C12 1.54, H22 1.08, H23 1.09
C12: C9 1.55, C11 1.54, H24 1.10, H25 1.08

Double bond: C6=O7
Triple bond: C2#C3

SMILES: CC#C[C@@H]1NC(=O)[C@@H]1C1CCC1


atom,x (Å),y (Å),z (Å)
C1,0.88,-0.47,2.97
C2,-0.38,-0.13,2.18
C3,-1.48,-1.14,2.47
C4,-0.07,-0.07,0.68
C5,0.97,0.99,0.32
O6,0.58,1.54,-0.96
C7,-0.56,0.85,-1.43
O8,-0.16,-0.27,-2.23
P9,0.56,0.07,-3.61
O10,-0.23,0.91,-4.51
O11,0.92,-1.35,-4.16
O12,1.97,0.61,-3.19
C13,-1.25,0.32,-0.21
H14,0.66,-0.51,4.04
H15,1.67,0.26,2.82
H16,1.26,-1.45,2.68
H17,-0.72,0.86,2.48
H18,-2.41,-0.88,1.97
H19,-1.68,-1.19,3.54
H20,-1.19,-2.14,2.14
H21,0.30,-1.05,0.36
H22,1.98,0.60,0.24
H23,0.96,1.82,1.03
H24,-1.13,1.54,-2.05
H25,0.42,-1.54,-4.96
H26,1.87,1.20,-2.42
H27,-1.92,-0.50,-0.44
H28,-1.82,1.13,0.26

Bonds of each atom but hydrogen, with their lengths:
C1: C2 1.53, H14 1.09, H15 1.09, H16 1.09
C2: C1 1.53, C3 1.52, C4 1.53, H17 1.09
C3: C2 1.52, H18 1.09, H19 1.09, H20 1.09
C4: C2 1.53, C5 1.53, C13 1.53, H21 1.10
C5: C4 1.53, O6 1.45, H22 1.09, H23 1.09
O6: C5 1.45, C7 1.41
C7: O6 1.41, O8 1.43, C13 1.50, H24 1.09
O8: C7 1.43, P9 1.59
P9: O8 1.59, O10 1.46, O11 1.56, O12 1.57
O10: P9 1.46
O11: P9 1.56, H25 0.96
O12: P9 1.57, H26 0.98
C13: C4 1.53, C7 1.50, H27 1.08, H28 1.10

Double bond: P9=O10

SMILES: CC(C)[C@@H]1CO[C@@H](OP(=O)(O)O)C1


atom,x (Å),y (Å),z (Å)
N1,1.53,-1.38,0.56
C2,1.87,-0.04,0.11
C3,0.75,0.93,0.46
C4,-0.49,0.63,-0.32
C5,-1.65,0.21,0.19
C6,-2.79,-0.09,-0.68
O7,-3.87,-0.47,-0.29
H8,0.71,-1.72,0.08
H9,2.27,-2.03,0.36
H10,2.08,0.03,-0.96
H11,2.78,0.27,0.64
H12,1.08,1.94,0.23
H13,0.54,0.86,1.53
H14,-0.42,0.74,-1.40
H15,-1.79,0.07,1.26
H16,-2.60,0.07,-1.76

Bonds of each atom but hydrogen, with their lengths:
N1: C2 1.45, H8 1.01, H9 1.01
C2: N1 1.45, C3 1.52, H10 1.09, H11 1.10
C3: C2 1.52, C4 1.50, H12 1.09, H13 1.09
C4: C3 1.50, C5 1.33, H14 1.09
C5: C4 1.33, C6 1.47, H15 1.09
C6: C5 1.47, O7 1.21, H16 1.11
O7: C6 1.21

Double bonds: C4=C5, C6=O7

SMILES: NCC/C=C/C=O


atom,x (Å),y (Å),z (Å)
O1,0.91,-2.06,-3.05
C2,0.76,-1.25,-2.19
C3,0.10,0.11,-2.36
C4,-0.85,0.44,-1.23
C5,-0.58,1.47,-0.34
C6,-1.44,1.73,0.72
C7,-2.59,0.95,0.89
C8,-2.86,-0.08,0.00
C9,-2.00,-0.33,-1.05
O10,1.09,-1.60,-0.88
C11,1.71,-0.68,-0.08
O12,2.35,0.23,-0.50
C13,1.45,-1.02,1.36
C14,2.20,-0.15,2.33
F15,1.86,1.13,2.22
F16,3.52,-0.24,2.16
F17,1.93,-0.53,3.58
H18,-0.41,0.07,-3.32
H19,0.90,0.85,-2.42
H20,0.32,2.06,-0.46
H21,-1.22,2.53,1.41
H22,-3.26,1.15,1.72
H23,-3.75,-0.68,0.13
H24,-2.22,-1.14,-1.75
H25,1.71,-2.06,1.54
H26,0.38,-0.91,1.54

Bonds of each atom but hydrogen, with their lengths:
O1: C2 1.19
C2: O1 1.19, C3 1.52, O10 1.40
C3: C2 1.52, C4 1.51, H18 1.09, H19 1.09
C4: C3 1.51, C5 1.39, C9 1.40
C5: C4 1.39, C6 1.39, H20 1.08
C6: C5 1.39, C7 1.40, H21 1.08
C7: C6 1.40, C8 1.39, H22 1.09
C8: C7 1.39, C9 1.38, H23 1.08
C9: C4 1.40, C8 1.38, H24 1.09
O10: C2 1.40, C11 1.37
C11: O10 1.37, O12 1.19, C13 1.50
O12: C11 1.19
C13: C11 1.50, C14 1.50, H25 1.09, H26 1.09
C14: C13 1.50, F15 1.33, F16 1.33, F17 1.33
F15: C14 1.33
F16: C14 1.33
F17: C14 1.33

Double bonds: O1=C2, C11=O12
Aromatic bonds: C4:C5, C4:C9, C5:C6, C6:C7, C7:C8, C8:C9

SMILES: O=C(Cc1ccccc1)OC(=O)CC(F)(F)F


atom,x (Å),y (Å),z (Å)
C1,-0.45,-2.11,1.28
O2,-0.51,-1.19,0.22
C3,0.06,0.05,0.58
C4,0.08,0.92,-0.64
C5,0.15,0.31,-1.99
Cl6,1.76,-0.47,-2.21
N7,0.08,2.20,-0.61
O8,0.05,2.69,0.70
H9,-0.97,-1.73,2.17
H10,0.59,-2.32,1.55
H11,-0.93,-3.02,0.95
H12,1.09,-0.09,0.93
H13,-0.50,0.53,1.38
H14,0.05,1.07,-2.75
H15,-0.58,-0.48,-2.11
H16,0.02,3.64,0.57

Bonds of each atom but hydrogen, with their lengths:
C1: O2 1.40, H9 1.10, H10 1.09, H11 1.08
O2: C1 1.40, C3 1.41
C3: O2 1.41, C4 1.50, H12 1.10, H13 1.09
C4: C3 1.50, C5 1.48, N7 1.28
C5: C4 1.48, Cl6 1.80, H14 1.08, H15 1.08
Cl6: C5 1.80
N7: C4 1.28, O8 1.40
O8: N7 1.40, H16 0.96

Double bond: C4=N7

SMILES: COC/C(CCl)=N\O